**Enthalpies of isomers, computed (isolated molecules, 298.15 K, from a machine-learned potential, ±1 kJ/mol)**

**C11H13BO4**

| isomer | enthalpy above the lowest of these (kJ/mol) |
| --- | --- |
| Cc1ccc([C@@H]2COC(=O)[C@H]2B(O)O)cc1 | 0.0 |
| Cc1ccc([C@@H]2COC(=O)[C@@H]2B(O)O)cc1 | 1.1 |

**C5H9NO3S**

| isomer | enthalpy above the lowest of these (kJ/mol) |
| --- | --- |
| C=CC/C(=N\O)S(C)(=O)=O | 0.0 |
| C=CC/C(=N/O)S(C)(=O)=O | 13.9 |

**C10H17NO3**

| isomer | enthalpy above the lowest of these (kJ/mol) |
| --- | --- |
| CO/C(CC1CCC1)=N/CCC(=O)O | 0.0 |
| CO/C(CC1CCC1)=N\CCC(=O)O | 12.0 |